Geometry and vibrations, computed (gas phase, Å, at the energy minimum):

**Cl/N=C\C=C/C1CC1, C6H8ClN**

Vibrational wavenumbers, cm⁻¹: 31, 78, 136, 199, 233, 301, 376, 529, 572, 653, 712, 758, 776, 830, 843, 935, 944, 989, 1010, 1058, 1092, 1114, 1128, 1146, 1207, 1225, 1254, 1322, 1386, 1438, 1474, 1516, 1616, 1678, 3145, 3146, 3148, 3152, 3161, 3213, 3235, 3247
Zero-point energy: 3.472 eV
Entropy at 298.15 K (vibrations below 60 cm^-1 counted as 60): 380.7 J/(mol K)
Rotational constants (GHz): 5.596, 0.691, 0.646

16
C6H8ClN
Cl 2.20 -3.50 0.89
N 0.71 -2.79 1.40
C 0.52 -1.58 1.01
C 1.38 -0.71 0.23
C 1.02 0.53 -0.16
C -0.29 1.19 0.05
C -1.59 0.50 -0.26
C -1.09 1.59 -1.16
H -0.43 -1.18 1.36
H 2.37 -1.08 -0.01
H 1.77 1.11 -0.69
H -0.31 1.89 0.87
H -1.53 -0.51 -0.65
H -2.43 0.70 0.38
H -0.70 1.30 -2.12
H -1.60 2.55 -1.13

**Cl/N=C/C=C/[C@H]1CO1, C5H6ClNO**

Vibrational wavenumbers, cm⁻¹: 64, 90, 112, 199, 263, 292, 302, 468, 498, 521, 748, 830, 862, 869, 958, 971, 1006, 1096, 1141, 1163, 1175, 1208, 1254, 1277, 1318, 1345, 1432, 1528, 1619, 1702, 3112, 3112, 3147, 3162, 3185, 3209
Zero-point energy: 2.804 eV
Entropy at 298.15 K (vibrations below 60 cm^-1 counted as 60): 381.3 J/(mol K)
Rotational constants (GHz): 11.810, 0.463, 0.459

14
C5H6ClNO
Cl 3.14 -3.22 1.60
N 2.55 -2.15 0.38
C 1.55 -1.46 0.77
C 0.95 -0.52 -0.16
C -0.11 0.22 0.18
C -0.77 1.17 -0.74
C -2.20 1.44 -0.63
O -1.25 2.38 -0.14
H 1.12 -1.55 1.77
H 1.40 -0.44 -1.14
H -0.54 0.15 1.17
H -0.30 1.30 -1.70
H -2.75 1.75 -1.51
H -2.78 0.93 0.14

**Cl/N=C/C=C\c1ccccc1, C9H8ClN**

Vibrational wavenumbers, cm⁻¹: 40, 61, 128, 170, 184, 255, 300, 408, 417, 445, 497, 538, 626, 671, 711, 738, 776, 795, 834, 863, 941, 983, 994, 1006, 1012, 1018, 1049, 1100, 1116, 1174, 1202, 1212, 1253, 1327, 1331, 1358, 1438, 1481, 1530, 1599, 1623, 1650, 1671, 3138, 3158, 3177, 3184, 3193, 3195, 3201, 3211
Zero-point energy: 3.966 eV
Entropy at 298.15 K (vibrations below 60 cm^-1 counted as 60): 415.3 J/(mol K)
Rotational constants (GHz): 2.038, 0.428, 0.372

19
C9H8ClN
Cl -3.79 -0.85 2.72
N -3.64 0.06 1.26
C -2.42 0.16 0.86
C -2.17 0.94 -0.34
C -0.97 1.06 -0.94
C 0.27 0.35 -0.59
C 1.49 1.05 -0.64
C 2.68 0.42 -0.31
C 2.68 -0.92 0.06
C 1.49 -1.63 0.09
C 0.29 -1.00 -0.24
H -1.59 -0.28 1.41
H -3.01 1.49 -0.72
H -0.89 1.75 -1.76
H 1.49 2.09 -0.94
H 3.61 0.98 -0.35
H 3.61 -1.41 0.31
H 1.49 -2.68 0.35
H -0.63 -1.57 -0.25